## Vibrations (computed, isolated molecules, harmonic)

### C(/CC1CC1)=N\Cc1ccccc1, C12H15N

Frequencies (harmonic, cm-1): 12, 18, 60, 86, 94, 176, 238, 278, 304, 324, 374, 409, 450, 484, 573, 603, 628, 709, 752, 777, 811, 825, 838, 860, 882, 919, 934, 970, 988, 990, 1005, 1014, 1019, 1048, 1050, 1062, 1076, 1104, 1110, 1143, 1172, 1176, 1198, 1204, 1227, 1231, 1244, 1277, 1306, 1324, 1351, 1374, 1403, 1422, 1471, 1479, 1488, 1494, 1519, 1533, 1634, 1655, 1727, 2985, 2994, 3024, 3057, 3102, 3141, 3148, 3164, 3170, 3181, 3190, 3199, 3207, 3228, 3242
Zero-point energy: 633.6 kJ/mol
Entropy at 298.15 K (vibrations below 60 cm^-1 counted as 60): 463.5 J/(mol K)
Rotational constants (GHz): 1.740, 0.305, 0.297

### C(/CCc1ccccc1)=N/CC1CC1, C13H17N

Frequencies (harmonic, cm-1): 23, 41, 49, 67, 92, 117, 170, 215, 270, 325, 348, 373, 410, 423, 491, 516, 563, 607, 629, 710, 765, 774, 782, 809, 846, 856, 859, 866, 922, 926, 943, 981, 986, 1005, 1007, 1017, 1021, 1036, 1049, 1050, 1064, 1075, 1112, 1136, 1172, 1177, 1199, 1202, 1203, 1224, 1230, 1237, 1298, 1326, 1344, 1351, 1366, 1367, 1415, 1436, 1470, 1476, 1488, 1494, 1498, 1521, 1533, 1632, 1654, 1709, 2999, 3039, 3045, 3048, 3071, 3088, 3112, 3139, 3145, 3164, 3171, 3175, 3186, 3195, 3207, 3226, 3240
Zero-point energy: 709.4 kJ/mol
Entropy at 298.15 K (vibrations below 60 cm^-1 counted as 60): 483.4 J/(mol K)
Rotational constants (GHz): 0.798, 0.638, 0.433